Distorted molecules, calculated positions (Å) and forces (kcal/mol/Å, ±0.2). Atoms in the order of the SMILES, hydrogens last

C=C[C@@H](OC/C=C/S)Oc1ccccc1

Energy above the relaxed shape: 66.5 kcal/mol

29
positions, forces
C -3.532 0.933 -2.049 0.2 -0.6 -0.4
C -2.449 0.177 -1.903 -0.7 1.0 0.1
C -1.465 0.319 -0.787 -1.0 -0.6 -1.8
O -1.933 1.247 0.132 -0.2 -0.2 0.7
C -1.019 1.529 1.194 0.1 0.3 -0.3
C 0.249 2.162 0.715 0.9 -0.9 0.5
C 1.440 1.577 0.877 -1.1 0.5 -0.2
S 3.000 2.188 0.380 0.4 -0.4 0.1
O -1.311 -0.962 -0.167 0.5 3.4 -2.8
C -0.038 -1.407 0.067 -31.8 13.5 -12.8
C 0.218 -1.974 1.313 -143.6 64.2 -66.8
C 1.433 -2.311 1.321 64.1 -142.0 314.7
C 2.516 -2.344 0.674 102.5 25.1 -133.1
C 2.247 -1.800 -0.577 20.6 6.7 -32.2
C 0.971 -1.341 -0.891 1.7 1.6 -3.8
H -3.766 1.710 -1.337 0.0 0.2 0.2
H -4.205 0.779 -2.880 0.1 0.0 0.0
H -2.214 -0.609 -2.610 0.0 -0.1 -0.1
H -0.485 0.627 -1.165 0.2 0.0 0.0
H -0.800 0.617 1.750 0.0 -0.1 0.3
H -1.567 2.206 1.847 0.0 -0.2 -0.3
H 0.167 3.119 0.214 -0.1 0.5 -0.2
H 1.517 0.608 1.357 0.1 0.2 0.3
H 2.565 3.358 -0.100 -0.2 0.3 -0.2
H -0.586 -2.032 2.033 11.2 -5.1 4.5
H 1.686 -2.874 2.583 -14.6 32.6 -72.3
H 3.508 -2.698 0.911 -8.7 -1.4 9.9
H 3.030 -1.736 -1.319 -0.9 1.9 -4.7
H 0.767 -0.938 -1.873 0.1 -0.4 0.8

CN(C)[C@@H]1C=C(c2ccc([N+](=O)[O-])cc2)C1

Energy above the relaxed shape: 16.3 kcal/mol

30
positions, forces
C -2.727 1.322 2.903 -24.6 29.0 -23.8
N -1.592 1.777 2.142 4.5 2.1 -7.9
C -0.960 2.896 2.788 17.2 19.6 -2.9
C -0.659 0.709 1.970 -1.9 -26.2 -4.2
C 0.502 0.906 1.066 24.1 -23.9 -49.9
C 0.154 -0.144 0.192 0.6 76.3 62.8
C 0.685 -0.656 -1.008 49.0 -18.5 -28.4
C 0.082 -1.719 -1.647 -79.1 -16.8 36.5
C 0.533 -2.319 -2.783 55.6 -2.2 -38.5
C 1.762 -1.865 -3.283 18.5 31.1 19.3
N 2.386 -2.473 -4.491 -65.9 0.2 23.6
O 1.721 -3.354 -5.026 7.3 -7.7 -3.1
O 3.398 -2.003 -4.905 42.4 11.6 -13.6
C 2.479 -0.759 -2.650 -20.0 -64.6 -49.7
C 1.956 -0.230 -1.543 -38.7 31.2 51.4
C -1.098 -0.416 0.985 -0.9 -33.6 4.7
H -2.499 1.015 3.897 8.1 -4.7 24.9
H -3.205 0.503 2.393 -3.4 -8.4 -4.7
H -3.451 2.163 2.913 6.6 -13.1 6.6
H -0.105 3.289 2.193 -11.6 -12.1 7.4
H -0.588 2.643 3.798 -1.8 2.6 -2.5
H -1.655 3.733 2.853 -2.6 -3.3 4.3
H -0.365 0.255 2.917 3.0 0.5 12.4
H 1.375 1.591 1.085 -17.1 -10.6 1.1
H -0.905 -2.132 -1.228 36.1 18.8 -12.1
H 0.059 -3.139 -3.293 -5.6 -1.3 2.9
H 3.398 -0.435 -3.074 11.5 3.2 -4.7
H 2.453 0.590 -1.026 0.1 -4.5 -4.0
H -2.020 -0.216 0.482 -13.4 8.0 -9.7
H -1.170 -1.462 1.369 2.4 17.2 1.8